Deprotonation enthalpies of CC(=O)NC1COC(C(C)C)C1 (computed, gas phase, 298.15 K, ±2 kJ/mol)

| ion formed | atom | deprotonation enthalpy (kJ/mol) |
| --- | --- | --- |
| CC(=O)[N-]C1COC(C(C)C)C1 | N | 1482.4 |
| [CH2-]C(=O)NC1COC(C(C)C)C1 | C | 1560.9 |